# Electron affinities of radicals (calculated, gas phase, 298.15 K, machine-learned potential, ±0.5 kcal/mol)

| radical | anion | electron affinity (kcal/mol) |
| --- | --- | --- |
| [NH]CCOCCc1ccccc1 | [NH-]CCOCCc1ccccc1 | 26.2 |
| [NH]CCOCC(F)(F)F | [NH-]CCOCC(F)(F)F | 26.2 |
| NCCO[CH]C(=O)O | NCCO[CH-]C(=O)O | 37.3 |
| NC(=O)[CH]OC[N+](=O)[O-] | NC(=O)[CH-]OC[N+](=O)[O-] | 44.0 |
| NCCOCC[O] | NCCOCC[O-] | 53.7 |
| NC(=O)COC[S] | NC(=O)COC[S-] | 63.8 |
| [NH]C(=O)COCS | [NH-]C(=O)COCS | 75.4 |
| [NH]C(=O)COC[N+](=O)[O-] | [NH-]C(=O)COC[N+](=O)[O-] | 81.7 |
| NCCOCC([O])=O | NCCOCC(=O)[O-] | 87.9 |